Enthalpies of isomers, calculated (isolated molecules, 298.15 K):

**C13H16O (±3 kJ/mol)**

| isomer | enthalpy above the lowest of these (kJ/mol) |
| --- | --- |
| CC(C)(C)C1=C[C@@H]1Oc1ccccc1 | 246.1 |
| C#CCC[C@@H](CO)Cc1ccccc1 | 193.8 |
| c1ccc(C[C@@H]2O[C@H]2C2CCC2)cc1 | 191.8 |
| C=CCCO/C=C/Cc1ccccc1 | 169.7 |
| CC(=O)c1cccc(CCC2CC2)c1 | 84.0 |
| CC(=O)Cc1ccc(C2CCC2)cc1 | 82.1 |
| CC(=O)C/C=C/CCc1ccccc1 | 60.8 |
| c1ccc2c(c1)CO[C@@H]1CCCC[C@H]21 | 0.0 |

**C7H9NOS (±0.8 kJ/mol)**

| isomer | enthalpy above the lowest of these (kJ/mol) |
| --- | --- |
| CC#C/C=N/C(=O)CSC | 1.5 |
| CC#C/C=N\C(=O)CSC | 0.0 |

**C13H11N5OS (±4 kJ/mol)**

| isomer | enthalpy above the lowest of these (kJ/mol) |
| --- | --- |
| C#Cc1ncc([C@@H](C)c2nncn2Cc2cscn2)o1 | 269.7 |
| CCOc1ccc2nnccc2c1Sc1ncncn1 | 142.2 |
| CNc1cc2c(CC(=O)c3nnns3)cccc2cn1 | 119.0 |
| Cc1cc2ncnc(SCC(N)=O)c2c2ccnnc12 | 0.0 |

**C12H10F3NO2 (±3 kJ/mol)**

| isomer | enthalpy above the lowest of these (kJ/mol) |
| --- | --- |
| CC(=O)[C@@](O)(C#N)Cc1ccc(C(F)(F)F)cc1 | 5.8 |
| CC(=O)C[C@@](O)(C#N)c1ccc(C(F)(F)F)cc1 | 2.5 |
| CC(=O)NCC(=C=O)c1ccc(C(F)(F)F)cc1 | 0.0 |